# Bonds broken and formed, calculated (isolated molecules, 298.15 K, bond dissociation enthalpies in kJ/mol, ±2 kJ/mol)

CC(=O)NC(O)C(=O)OCC(=O)O + O (water) -> CC(=O)NC(O)C(=O)OCO + O=CO (formic acid); broken C-C in CC(=O)NC(O)C(=O)OCC(=O)O 376.7, O-H in O (water) 496.4; formed C-O in CC(=O)NC(O)C(=O)OCO 419.6, C-H in O=CO (formic acid) 411.6; ΔH 873.1 - 831.2 = 41.9 kJ/mol